Calculated effects of one substituent (isolated molecules, 298.15 K, from a machine-learned potential, ±0.019 eV)

**Bond dissociation enthalpy**

| substituent | molecule | product | bond dissociation enthalpy (eV) |
| --- | --- | --- | --- |
| hydroxy | CC(O)CCC=O | CC(O)C[CH]C=O + [H] | 3.922 |
| carbamoyl | CC(CCC=O)C(N)=O | CC(C[CH]C=O)C(N)=O + [H] | 3.962 |
| bromo | CC(Br)CCC=O | CC(Br)C[CH]C=O + [H] | 3.984 |
| dimethylphosphoryl | CC(CCC=O)P(C)(C)=O | CC(C[CH]C=O)P(C)(C)=O + [H] | 3.946 |
| mercapto | CC(S)CCC=O | CC(S)C[CH]C=O + [H] | 3.965 |
| ethynyl | C#CC(C)CCC=O | C#CC(C)C[CH]C=O + [H] | 3.961 |
| amino | CC(N)CCC=O | CC(N)C[CH]C=O + [H] | 3.916 |
| cyclopropyl | CC(CCC=O)C1CC1 | CC(C[CH]C=O)C1CC1 + [H] | 3.913 |

| substituent | molecule | product | bond dissociation enthalpy (eV) |
| --- | --- | --- | --- |
| hydroxymethyl | CCCSCCO | CCC[S] + [CH2]CO | 3.249 |
| amino | CCCSCN | CCC[S] + [CH2]N | 2.928 |
| formyl | CCCSCC=O | CCC[S] + [CH2]C=O | 2.910 |
| phenyl | CCCSCc1ccccc1 | CCC[S] + [CH2]c1ccccc1 | 2.706 |
| methylthio | CCCSCSC | CCC[S] + [CH2]SC | 2.906 |
| aminomethyl | CCCSCCN | CCC[S] + [CH2]CN | 3.203 |
| hydroxy | CCCSCO | CCC[S] + [CH2]O | 3.121 |
| tert-butyl | CCCSCC(C)(C)C | CCC[S] + [CH2]C(C)(C)C | 3.190 |

**Deprotonation enthalpy**

| substituent | molecule | product | deprotonation enthalpy (eV) |
| --- | --- | --- | --- |
| aminomethyl | NCC(O)C(=O)OCC(N)=O | NCC(O)C(=O)O[CH-]C(N)=O | 16.001 |
| cyclopropyl | NC(=O)COC(=O)C(O)C1CC1 | NC(=O)[CH-]OC(=O)C(O)C1CC1 | 15.794 |
| methoxy | COC(O)C(=O)OCC(N)=O | COC(O)C(=O)O[CH-]C(N)=O | 15.781 |
| tert-butyl | CC(C)(C)C(O)C(=O)OCC(N)=O | CC(C)(C)C(O)C(=O)O[CH-]C(N)=O | 15.722 |
| amino | NC(=O)COC(=O)C(N)O | NC(=O)[CH-]OC(=O)C(N)O | 15.705 |
| hydroxymethyl | NC(=O)COC(=O)C(O)CO | NC(=O)[CH-]OC(=O)C(O)CO | 15.547 |
| methyl | CC(O)C(=O)OCC(N)=O | CC(O)C(=O)O[CH-]C(N)=O | 15.764 |
| formyl | NC(=O)COC(=O)C(O)C=O | NC(=O)[CH-]OC(=O)C(O)C=O | 15.708 |